**Cup cut from silicon, H86Si82, heated, 1.5 ps at each temperature, calculated**

| temperature (K) | bonds left from before heating | pieces | outcome |
| --- | --- | --- | --- |
| 300 | 100% | 1 | holds its shape |
| 700 | 100% | 1 | holds its shape |
| 1100 | 100% | 1 | holds its shape |
| 1600 | 100% | 1 | holds its shape |
| 2200 | 94% | 1 | holds its shape |

**Gate cut from magnesium oxide, Mg22O22**

Root-mean-square spreads of the atoms along three axes (Å): as cut 5.7 × 2.5 × 1.0, relaxed 5.8 × 1.7 × 1.4

Energy released: 23.2 eV, ±2%